## Enthalpies of isomers, calculated (isolated molecules, 298.15 K)

### C12H21BrN2O4S3 (±0.3 kcal/mol)

isomer,enthalpy above the lowest of these (kcal/mol)
COC(=O)O/N=C/CCO[C@H]1C[C@@](Br)(SCSCN(C)C)S1,0.0
COC(=O)O/N=C\CCO[C@H]1C[C@@](Br)(SCSCN(C)C)S1,2.1
COC(=O)O/N=C/CCO[C@H]1C[C@](Br)(SCSCN(C)C)S1,3.6
COC(=O)O/N=C\CCO[C@H]1C[C@](Br)(SCSCN(C)C)S1,6.2

### C11H12N2O (±0.2 kcal/mol)

isomer,enthalpy above the lowest of these (kcal/mol)
CN(C)[C@H]1O[C@@H]1c1ccc(C#N)cc1,0.0
CN(C)[C@H]1O[C@H]1c1ccc(C#N)cc1,0.6

### C6H8ClNO (±0.19 kcal/mol)

isomer,enthalpy above the lowest of these (kcal/mol)
C=C/C=N/C(=O)CCCl,0.0
C=C/C=N\C(=O)CCCl,1.2

### C13H17N (±0.2 kcal/mol)

isomer,enthalpy above the lowest of these (kcal/mol)
c1ccc(C[N@]2C[C@H]2C2CCC2)cc1,0.0
c1ccc(C[N@]2C[C@@H]2C2CCC2)cc1,2.8

### C4H3N3O3 (±0.5 kcal/mol)

isomer,enthalpy above the lowest of these (kcal/mol)
O=Cc1c[nH]c([N+](=O)[O-])n1,0.0
O=Cc1cc([N+](=O)[O-])n[nH]1,11.8
O=Cc1cc([N+](=O)[O-])[nH]n1,12.2
N#CC[C@](O)(C#N)[N+](=O)[O-],13.5

### C12H11Cl (±0.2 kcal/mol)

isomer,enthalpy above the lowest of these (kcal/mol)
C#CC/C=C/Cc1ccc(Cl)cc1,0.0
C#CC/C=C\Cc1ccc(Cl)cc1,1.6

### C14H21FN4O3 (±0.3 kcal/mol)

isomer,enthalpy above the lowest of these (kcal/mol)
C[C@H](c1c(NO)n[nH]c1F)[C@]12CCC[C@@]1(C(=O)O)CNCC2,0.0
C[C@H](c1c(NO)n[nH]c1F)[C@@]12CCC[C@]1(C(=O)O)CNCC2,0.5
C[C@H](c1c(NO)n[nH]c1F)[C@]12CCC[C@]1(C(=O)O)CNCC2,9.7
C[C@H](c1c(NO)n[nH]c1F)[C@@]12CCC[C@@]1(C(=O)O)CNCC2,10.5

### C9H12ClNS (±0.5 kcal/mol)

isomer,enthalpy above the lowest of these (kcal/mol)
CSc1cc(C(C)C)cc(Cl)n1,0.0
N#C[C@]1(Cl)CC[C@@H]2CCC[C@H]2S1,10.0